**Heats of reaction, computed (gas phase, 298.15 K, machine-learned potential, ±3 kJ/mol)**

| reaction | reaction enthalpy (kJ/mol) | ΔG (kJ/mol) |
| --- | --- | --- |
| NC1CC(O)C(=O)O1 → NC1CC(=O)C(=O)O1 + [H][H] | 98 | 60 |
| NC1CC(O)C(=O)O1 + ClCl → NC1(Cl)CC(O)C(=O)O1 + Cl | -125 | -123 |
| NC1CC(O)C(=O)O1 → NC1C=CC(=O)O1 + O | 33 | -14 |
| NC1CC(O)C(=O)O1 + ClCl → NC1OC(=O)C(O)C1Cl + Cl | -113 | -109 |
| NC1CC(S)C(=O)O1 + ClCl → NC1(Cl)CC(S)C(=O)O1 + Cl | -127 | -125 |
| NC1CC(S)C(=O)O1 + ClCl → NC1OC(=O)C(S)C1Cl + Cl | -112 | -110 |
| NC1CC([N+](=O)[O-])C(=O)O1 + ClCl → NC1OC(=O)C([N+](=O)[O-])C1Cl + Cl | -105 | -103 |
| NC1CC([N+](=O)[O-])C(=O)O1 + 3 [H][H] → NC1CC(N)C(=O)O1 + 2 O | -455 | -440 |
| NC1CC([N+](=O)[O-])C(=O)O1 + ClCl → NC1(Cl)CC([N+](=O)[O-])C(=O)O1 + Cl | -121 | -120 |
| NC1CC(c2ccccc2)C(=O)O1 + ClCl → NC1CC(c2ccccc2Cl)C(=O)O1 + Cl | -125 | -122 |
| NC1CC(c2ccccc2)C(=O)O1 + ClCl → NC1CC(c2cccc(Cl)c2)C(=O)O1 + Cl | -122 | -120 |
| NC1CC(c2ccccc2)C(=O)O1 + ClCl → NC1CC(Cl)(c2ccccc2)C(=O)O1 + Cl | -114 | -109 |
| NC1CC(c2ccccc2)C(=O)O1 + O[N+](=O)[O-] → NC1CC(c2ccccc2[N+](=O)[O-])C(=O)O1 + O | -119 | -109 |
| NC1CCC(=O)O1 + ClCl → NC1OC(=O)CC1Cl + Cl | -118 | -115 |
| NC1CCC(=O)O1 + ClCl → NC1(Cl)CCC(=O)O1 + Cl | -131 | -129 |
| NCC1CC(Br)C(=O)O1 + ClCl → NC(Cl)C1CC(Br)C(=O)O1 + Cl | -138 | -134 |
| NCC1CC(Br)C(=O)O1 + N → NCC1CC(N)C(=O)O1 + Br | 6 | 7 |
| NCC1CC(Br)C(=O)O1 → NCC1C=CC(=O)O1 + Br | 47 | 2 |
| NCC1CC(Br)C(=O)O1 + ClCl → NCC1(Cl)CC(Br)C(=O)O1 + Cl | -131 | -128 |
| NCC1CC(Br)OC1=O + ClCl → NC(Cl)C1CC(Br)OC1=O + Cl | -137 | -134 |
| NCC1CC(Br)OC1=O + Cl → NCC1CC(Cl)OC1=O + Br | 5 | 5 |
| NCC1CC(Br)OC1=O + N → NCC1CC(N)OC1=O + Br | -12 | -9 |
| NCC1CC(Br)OC1=O + C → CC1CC(Br)OC1=O + CN | 26 | 17 |
| NCC1CC(C(=O)O)OC1=O + CN → CNC(=O)C1CC(CN)C(=O)O1 + O | -48 | -49 |
| NCC1CC(C(=O)O)OC1=O → NCC1CCOC1=O + O=C=O | -34 | -81 |
| NCC1CC(C(=O)O)OC1=O + C → CC1CC(CN)C(=O)O1 + O=CO | 14 | 3 |
| NCC1CC(C(=O)O)OC1=O + C → CC1CC(C(=O)O)OC1=O + CN | 24 | 12 |
| NCC1CC(C(F)(F)F)OC1=O + ClCl → NC(Cl)C1CC(C(F)(F)F)OC1=O + Cl | -143 | -139 |
| NCC1CC(C(F)(F)F)OC1=O + ClCl → NCC1CC(Cl)(C(F)(F)F)OC1=O + Cl | -110 | -107 |
| NCC1CC(C(F)(F)F)OC1=O + C → CC1CC(CN)C(=O)O1 + FC(F)F | 17 | 9 |
| NCC1CC(C(F)(F)F)OC1=O + C → CC1CC(C(F)(F)F)OC1=O + CN | 27 | 18 |
| NCC1CC(C(N)=O)C(=O)O1 + C → CC1CC(CN)OC1=O + NC=O | 42 | 30 |
| NCC1CC(C(N)=O)C(=O)O1 + O → N + NCC1CC(C(=O)O)C(=O)O1 | 17 | 18 |
| NCC1CC(C(N)=O)C(=O)O1 + C → CC1CC(C(N)=O)C(=O)O1 + CN | 23 | 14 |
| NCC1CC(C(N)=O)C(=O)O1 + ClCl → NCC1(Cl)CC(C(N)=O)C(=O)O1 + Cl | -134 | -131 |
| NCC1CC(C2CC2)OC1=O + [H][H] → CCCC1CC(CN)C(=O)O1 | -153 | -120 |
| NCC1CC(C2CC2)OC1=O + ClCl → NCC1CC(C2(Cl)CC2)OC1=O + Cl | -121 | -117 |
| NCC1CC(C2CC2)OC1=O + ClCl → NCC1C(=O)OC(C2CC2)C1Cl + Cl | -125 | -121 |
| NCC1CC(C2CC2)OC1=O + C → CC1CC(C2CC2)OC1=O + CN | 25 | 16 |
| NCC1CC(C=O)OC1=O + NO → NCC1CC(C=NO)OC1=O + O | -59 | -52 |
| NCC1CC(C=O)OC1=O + ClCl → NCC1C(=O)OC(C=O)C1Cl + Cl | -116 | -112 |
| NCC1CC(C=O)OC1=O + C → C=O + CC1CC(CN)C(=O)O1 | 26 | 23 |
| NCC1CC(C=O)OC1=O + C#N → N#CC(O)C1CC(CN)C(=O)O1 | -63 | -16 |